Binding of pairs of molecules (calculated, isolated molecules, best geometry found, against the relaxed molecules far apart, machine-learned potential, ±0.4 kJ/mol)

pair: binding energy (kJ/mol) | closest contact
C#CS with CN: 26.5 | H···N 1.99 Å